Calculated positions (Å) and forces (kJ/mol/Å, ±0.9), distorted molecules. Atoms in the order of the SMILES, hydrogens last

CN(Cc1ccc(C(F)(F)F)cc1)N=O

Energy above the relaxed shape: 988.2 kJ/mol

{"atoms": ["C", "N", "C", "C", "C", "C", "C", "C", "F", "F", "F", "C", "C", "N", "O", "H", "H", "H", "H", "H", "H", "H", "H", "H"],
 "positions": [[-1.519, 1.311, -2.412], [-1.306, 0.112, -2.368], [-1.249, -0.989, -1.17], [-0.415, -0.598, -0.219], [0.838, -0.352, -0.321], [1.682, -0.097, 0.737], [1.122, -0.085, 1.923], [2.118, 0.128, 3.099], [1.577, -0.089, 4.42], [2.197, 1.503, 3.478], [3.526, 0.047, 3.011], [-0.278, -0.358, 2.15], [-0.878, -0.579, 1.048], [-0.543, -0.567, -3.397], [-0.507, 0.399, -4.48], [-2.229, 1.603, -3.251], [-0.605, 2.028, -2.292], [-2.028, 1.413, -1.174], [-2.24, -0.879, -1.079], [-1.083, -2.267, -1.695], [1.166, -0.284, -1.271], [2.798, 0.348, 0.532], [-0.396, -0.384, 3.293], [-1.954, -0.948, 1.106]],
 "forces": [[-321.5, 1185.6, 391.9], [639.1, -1667.7, -214.4], [-191.6, -260.2, -878.9], [42.3, 29.3, 477.1], [414.1, 115.3, -86.7], [378.6, 199.8, -283.2], [108.9, -77.0, 455.8], [62.9, 604.1, 441.6], [73.1, -354.7, -215.0], [-77.7, 105.9, -266.6], [-276.2, -276.7, -55.5], [617.5, 137.1, 591.7], [-807.9, -242.7, -51.7], [-225.8, 682.6, -326.8], [42.4, -429.3, 423.3], [80.7, 17.8, 109.0], [-125.0, -97.7, -75.5], [64.3, 61.7, -334.6], [-350.7, -51.6, 191.8], [-21.7, 416.0, 124.6], [172.9, 9.3, -294.0], [-276.9, -162.6, 64.1], [-127.3, -18.4, -208.5], [105.9, 74.3, 20.4]]}

C=CO[C@H](/C=C/Br)OC(C)=O

Energy above the relaxed shape: 27.6 kJ/mol

{"atoms": ["C", "C", "O", "C", "C", "C", "Br", "O", "C", "C", "O", "H", "H", "H", "H", "H", "H", "H", "H", "H"],
 "positions": [[0.79, 1.178, -2.262], [0.861, 2.043, -1.253], [0.364, 1.899, 0.012], [-0.334, 0.726, 0.275], [-1.037, 0.936, 1.619], [-2.339, 0.497, 1.65], [-3.333, 0.646, 3.236], [0.645, -0.316, 0.436], [0.292, -1.541, -0.013], [1.403, -2.521, 0.199], [-0.773, -1.783, -0.519], [0.325, 0.207, -2.195], [1.22, 1.468, -3.207], [1.346, 3.002, -1.347], [-0.996, 0.457, -0.546], [-0.544, 1.338, 2.384], [-2.884, 0.044, 0.836], [1.089, -3.5, -0.141], [1.667, -2.552, 1.254], [2.283, -2.194, -0.352]],
 "forces": [[-1.3, 1.0, 5.1], [1.6, 0.4, -3.0], [8.6, 1.1, -19.0], [16.7, 37.9, 120.0], [-404.8, -282.5, -458.0], [209.8, 94.2, 68.7], [-15.1, -4.0, 4.7], [-1.5, -4.1, -8.7], [2.7, 3.3, 0.7], [2.3, 1.1, 1.9], [-2.5, -0.9, -1.6], [-0.2, -0.6, -0.4], [0.9, 0.6, -2.1], [0.1, 0.7, -0.3], [-13.9, 2.5, 19.5], [179.2, 147.3, 281.1], [19.1, 4.0, -7.6], [-0.2, -1.4, -0.7], [-0.4, 0.0, -0.8], [-1.0, -0.3, 0.4]]}

C=C(C)CCC(C)=O

Energy above the relaxed shape: 358.5 kJ/mol

{"atoms": ["C", "C", "C", "C", "C", "C", "C", "O", "H", "H", "H", "H", "H", "H", "H", "H", "H", "H", "H", "H"],
 "positions": [[-0.81, 0.662, 2.042], [-1.239, 0.709, 0.885], [-2.701, 1.524, 0.461], [-0.514, 0.215, -0.416], [0.772, -0.408, -0.102], [1.4, -0.85, -1.285], [2.868, -1.618, -1.257], [0.922, -0.718, -2.479], [-0.008, 0.307, 2.319], [-1.453, 1.094, 2.836], [-3.055, 1.745, 1.592], [-3.284, 0.756, -0.039], [-2.469, 2.285, -0.06], [-1.147, -0.349, -0.968], [-0.421, 1.065, -1.136], [1.367, 0.285, 0.287], [0.608, -1.252, 0.626], [2.713, -2.51, -0.522], [3.437, -0.843, -0.698], [3.108, -1.965, -2.275]],
 "forces": [[-617.5, 354.8, 428.5], [-396.7, 172.5, -921.6], [109.6, -704.3, 762.3], [-62.1, 356.3, 223.9], [-280.5, -275.9, 37.3], [227.8, -286.0, -754.9], [-320.6, 27.8, 236.5], [115.1, -6.6, 437.6], [770.1, -354.2, 253.0], [55.8, -28.5, -32.8], [12.4, -12.9, -291.5], [-34.3, 36.1, 3.5], [131.7, 525.1, -347.7], [-188.0, -235.7, -128.8], [36.2, -18.5, 81.9], [260.5, 263.6, 217.0], [50.9, 68.2, -59.8], [48.2, 136.5, -129.3], [59.5, -80.1, -86.6], [22.2, 62.0, 71.7]]}